Computed positions (nm), relaxed molecules. Atoms in the order of the SMILES, hydrogens last

C=CC[C@@H](Br)c1ccc(C)cc1:

Double bond: C1=C2
Aromatic bonds: C6:C7, C6:C12, C7:C8, C8:C9, C9:C11, C11:C12

Angles: C1–C2–C3 124°, C2–C3–C4 111°, C3–C4–Br5 108°, C3–C4–C6 115°, Br5–C4–C6 110°, C4–C6–C7 120°, C4–C6–C12 121°, C7–C6–C12 119°, C6–C7–C8 121°, C7–C8–C9 121°, C8–C9–C10 121°, C8–C9–C11 118°, C10–C9–C11 121°, C9–C11–C12 121°, C6–C12–C11 120°

C4 [C@@H]: H18, Br5, C6 clockwise seen from C3

atom x y z
C1 -0.1940 -0.3052 0.1572
C2 -0.1132 -0.2342 0.0787
C3 0.0361 -0.2475 0.0794
C4 0.1022 -0.1176 0.1246
Br5 0.2971 -0.1470 0.1330
C6 0.0724 0.0011 0.0382
C7 0.0197 0.1166 0.0949
C8 -0.0118 0.2266 0.0158
C9 0.0084 0.2237 -0.1220
C10 -0.0286 0.3411 -0.2080
C11 0.0623 0.1077 -0.1782
C12 0.0940 -0.0021 -0.0996
H13 -0.1548 -0.3784 0.2267
H14 -0.3013 -0.2924 0.1537
H15 -0.1553 -0.1613 0.0104
H16 0.0664 -0.3279 0.1463
H17 0.0725 -0.2724 -0.0205
H18 0.0751 -0.0961 0.2276
H19 0.0034 0.1207 0.2018
H20 -0.0523 0.3157 0.0618
H21 -0.0186 0.4347 -0.1533
H22 0.0346 0.3463 -0.2966
H23 -0.1321 0.3332 -0.2416
H24 0.0802 0.1039 -0.2849
H25 0.1376 -0.0899 -0.1454

FC(F)(F)O[C@H]1C=C[C@H](c2ccc(Cl)cc2)C=C1:

Double bonds: C7=C8, C17=C18
Aromatic bonds: C10:C11, C10:C16, C11:C12, C12:C13, C13:C15, C15:C16

Angles: F1–C2–F3 108°, F1–C2–F4 108°, F1–C2–O5 109°, F3–C2–F4 106°, F3–C2–O5 113°, F4–C2–O5 113°, C2–O5–C6 115°, O5–C6–C7 108°, O5–C6–C18 108°, C7–C6–C18 114°, C6–C7–C8 123°, C7–C8–C9 124°, C8–C9–C10 111°, C8–C9–C17 112°, C10–C9–C17 111°, C9–C10–C11 121°, C9–C10–C16 120°, C11–C10–C16 119°, C10–C11–C12 121°, C11–C12–C13 119°, C12–C13–Cl14 120°, C12–C13–C15 121°, Cl14–C13–C15 119°, C13–C15–C16 119°, C10–C16–C15 121°, C9–C17–C18 124°, C6–C18–C17 123°

C9 [C@H]: H22, C10, C17 anticlockwise seen from C8

atom x y z
F1 -0.2387 0.5257 0.0286
C2 -0.1381 0.4451 0.0568
F3 -0.0265 0.4969 0.0032
F4 -0.1195 0.4464 0.1898
O5 -0.1661 0.3236 0.0099
C6 -0.0625 0.2226 0.0327
C7 -0.1221 0.1144 0.1164
C8 -0.1288 -0.0126 0.0766
C9 -0.0773 -0.0619 -0.0553
C10 0.0258 -0.1716 -0.0357
C11 0.0030 -0.3006 -0.0828
C12 0.0975 -0.4011 -0.0648
C13 0.2158 -0.3714 0.0011
Cl14 0.3340 -0.4957 0.0243
C15 0.2409 -0.2434 0.0491
C16 0.1456 -0.1444 0.0304
C17 -0.0219 0.0489 -0.1398
C18 -0.0145 0.1759 -0.1006
H19 0.0187 0.2715 0.0869
H20 -0.1612 0.1444 0.2126
H21 -0.1726 -0.0869 0.1420
H22 -0.1613 -0.1069 -0.1095
H23 -0.0894 -0.3233 -0.1342
H24 0.0799 -0.5012 -0.1015
H25 0.3336 -0.2225 0.1002
H26 0.1644 -0.0445 0.0676
H27 0.0150 0.0208 -0.2377
H28 0.0264 0.2517 -0.1661